# Enthalpies of homolysis of O=CCC=Cc1cccc(C2CC2)c1 (computed, isolated molecules, 298.15 K, from a machine-learned potential, ±2 kJ/mol)

| bond | radicals formed | enthalpy of homolysis (kJ/mol) |
| --- | --- | --- |
| C-C | formyl radical ([CH]=O) + [CH2]C=Cc1cccc(C2CC2)c1 | 271 |
| C-C | [CH2]C=O + [CH]=Cc1cccc(C2CC2)c1 | 391 |
| C-C | [CH]=CCC=O + [c]1cccc(C2CC2)c1 | 487 |
| C-C | O=CCC=Cc1c[c]ccc1 + [CH]1CC1 | 471 |
| C-H | O=[C]CC=Cc1cccc(C2CC2)c1 + hydrogen atom ([H]) | 371 |
| C-H | O=C[CH]C=Cc1cccc(C2CC2)c1 + hydrogen atom ([H]) | 325 |
| C-H | O=CC[C]=Cc1cccc(C2CC2)c1 + hydrogen atom ([H]) | 455 |
| C-H | O=CCC=[C]c1cccc(C2CC2)c1 + hydrogen atom ([H]) | 439 |
| C-H | O=CCC=Cc1[c]ccc(C2CC2)c1 + hydrogen atom ([H]) | 471 |
| C-H | O=CCC=Cc1c[c]cc(C2CC2)c1 + hydrogen atom ([H]) | 471 |
| C-H | O=CCC=Cc1cc[c]c(C2CC2)c1 + hydrogen atom ([H]) | 470 |
| C-H | O=CCC=Cc1cccc([C]2CC2)c1 + hydrogen atom ([H]) | 409 |
| C-H | O=CCC=Cc1cccc(C2[CH]C2)c1 + hydrogen atom ([H]) | 452 |
| C-H | O=CCC=Cc1[c]c(C2CC2)ccc1 + hydrogen atom ([H]) | 470 |